Bond lengths and angles of C[C@H]1O[C@@H]1C(=O)NC1CCCCCC1, computed (gas phase, atoms numbered as in the SMILES, hydrogens last):

| bond | length (Å) |
| --- | --- |
| C1-C2 | 1.495 |
| C2-O3 | 1.434 |
| O3-C4 | 1.432 |
| C4-C5 | 1.500 |
| C5=O6 | 1.221 |
| C5-N7 | 1.347 |
| N7-C8 | 1.456 |
| C8-C9 | 1.527 |
| C9-C10 | 1.529 |
| C10-C11 | 1.529 |
| C11-C12 | 1.525 |
| C12-C13 | 1.528 |
| C13-C14 | 1.529 |
| C4-C2 | 1.465 |
| C14-C8 | 1.531 |

| angle | value (degrees) |
| --- | --- |
| C1-C2-O3 | 116.4 |
| C1-C2-C4 | 121.7 |
| O3-C2-C4 | 59.2 |
| C2-O3-C4 | 61.5 |
| O3-C4-C5 | 117.0 |
| O3-C4-C2 | 59.3 |
| C5-C4-C2 | 120.2 |
| C4-C5-O6 | 120.6 |
| C4-C5-N7 | 114.5 |
| O6-C5-N7 | 124.8 |
| C5-N7-C8 | 122.2 |
| N7-C8-C9 | 107.6 |
| N7-C8-C14 | 111.0 |
| C9-C8-C14 | 115.1 |